Geometry and vibrations, calculated (isolated molecules, Å, at the energy minimum):

CC[C@](O)(S)c1nnno1, C4H7N3O2S

Frequencies (harmonic, cm-1): 51, 87, 117, 152, 209, 231, 252, 303, 325, 358, 392, 404, 476, 585, 651, 681, 763, 788, 851, 876, 982, 988, 1009, 1044, 1087, 1122, 1143, 1195, 1323, 1353, 1382, 1417, 1426, 1444, 1487, 1506, 1516, 1570, 2697, 3055, 3057, 3109, 3130, 3147, 3784
Zero-point energy: 320 kJ/mol
Entropy at 298.15 K (vibrations below 60 cm^-1 counted as 60): 417.8 J/(mol K)
Rotational constants (GHz): 2.119, 0.804, 0.761

17
C4H7N3O2S
S 1.5227 1.2695 0.5107
H 1.2510 2.3253 -0.2663
H 1.6581 -2.1861 -0.5284
H 2.2771 -1.3965 0.9207
H 1.2952 -2.8506 1.0669
H 0.3059 0.5937 -2.1329
C 0.2378 0.1842 -0.2432
N -2.6365 2.2640 -0.6440
O 0.5155 -0.1582 -1.5680
N -2.8896 1.8486 0.5018
O -1.8289 0.9484 0.8629
C 1.4255 -1.9299 0.5020
C -1.0430 0.9625 -0.1936
N -1.4716 1.7316 -1.1469
C 0.1534 -1.0994 0.5758
H -0.0849 -0.8388 1.6064
H -0.6875 -1.6684 0.1762

N#C[C@](N)(CCO)C(F)F, C5H8F2N2O

Frequencies (harmonic, cm-1): 49, 84, 128, 141, 191, 226, 273, 298, 337, 356, 397, 451, 526, 551, 580, 626, 657, 758, 871, 911, 948, 1012, 1070, 1113, 1139, 1141, 1162, 1193, 1251, 1283, 1353, 1386, 1395, 1404, 1427, 1462, 1480, 1531, 1661, 2284, 3011, 3056, 3104, 3111, 3130, 3498, 3583, 3751
Zero-point energy: 367 kJ/mol
Entropy at 298.15 K (vibrations below 60 cm^-1 counted as 60): 416.8 J/(mol K)
Rotational constants (GHz): 1.750, 1.002, 0.890

18
C5H8F2N2O
C 1.3556 -1.2061 -0.5466
H -0.0237 0.8776 -1.7269
O 0.4862 -2.2608 -0.8985
F 0.7910 2.2562 -0.5383
C -0.2223 1.4042 -0.7965
C -0.4136 0.4378 0.3696
C 0.8631 -0.3762 0.6321
C -0.7206 1.2265 1.5858
N -0.9821 1.7866 2.5630
F -1.3498 2.1392 -0.9596
N -1.5149 -0.4441 -0.0082
H 2.2996 -1.6672 -0.2631
H -2.3619 0.0940 -0.1452
H -0.3898 -1.8758 -1.0132
H 0.6640 -1.0391 1.4759
H 1.6467 0.3164 0.9399
H -1.6934 -1.1042 0.7389
H 1.5659 -0.5650 -1.4089

NCC/C(O)=C/S, C4H9NOS

Frequencies (harmonic, cm-1): 64, 150, 159, 211, 268, 285, 305, 362, 459, 530, 641, 745, 758, 803, 855, 875, 940, 977, 986, 1024, 1087, 1151, 1192, 1271, 1327, 1359, 1384, 1418, 1448, 1473, 1519, 1656, 1731, 2716, 3009, 3023, 3092, 3105, 3221, 3474, 3507, 3593
Zero-point energy: 348 kJ/mol
Entropy at 298.15 K (vibrations below 60 cm^-1 counted as 60): 374.3 J/(mol K)
Rotational constants (GHz): 5.990, 0.988, 0.891

16
C4H9NOS
H -1.1588 0.9558 0.2788
H -0.8059 -2.4214 -0.3616
H -0.6112 -1.0600 -1.4647
C 1.9261 1.0981 -0.1211
O -0.3423 1.4923 0.3024
C -0.7580 -1.3311 -0.4196
H 0.1927 -0.9830 1.4665
C 0.7068 0.6329 0.1736
H 2.7589 0.4172 -0.1989
H 1.0762 3.2377 -0.2071
H -2.7508 -0.8383 -0.6144
N -1.9973 -0.6846 0.0414
S 2.3226 2.7857 -0.3817
C 0.4193 -0.8205 0.4069
H -2.2898 -1.0813 0.9252
H 1.3115 -1.3996 0.1742

OC[C@H]1CCC[C@H](Cc2ccccc2)C1, C14H20O

Frequencies (harmonic, cm-1): 25, 39, 79, 91, 134, 149, 185, 238, 246, 268, 321, 349, 372, 393, 411, 443, 471, 504, 508, 592, 627, 636, 712, 751, 794, 829, 835, 857, 860, 875, 897, 926, 948, 969, 986, 987, 1004, 1013, 1019, 1050, 1064, 1067, 1078, 1094, 1115, 1127, 1148, 1169, 1174, 1190, 1198, 1214, 1235, 1250, 1269, 1291, 1294, 1312, 1330, 1335, 1346, 1359, 1370, 1376, 1386, 1391, 1404, 1412, 1456, 1485, 1486, 1489, 1497, 1500, 1508, 1524, 1533, 1632, 1653, 2988, 2999, 3005, 3013, 3019, 3028, 3030, 3033, 3036, 3063, 3065, 3076, 3089, 3097, 3165, 3167, 3184, 3193, 3206, 3861
Zero-point energy: 822 kJ/mol
Entropy at 298.15 K (vibrations below 60 cm^-1 counted as 60): 490.3 J/(mol K)
Rotational constants (GHz): 0.958, 0.361, 0.289

35
C14H20O
H -3.3718 -0.6264 -0.5896
C -1.4613 -1.0422 0.2830
H 4.5324 1.3765 2.6299
H 0.8372 -0.6699 -1.4181
H -0.2959 0.5250 1.2142
H 3.7507 3.2105 1.1602
H -2.9257 -0.9718 1.8456
C 3.3715 2.2075 1.0233
H -2.6577 -0.7558 -2.9559
C 2.4474 1.9484 0.0186
C 1.9451 0.6608 -0.1807
C -2.0160 -1.5330 1.6027
H -1.0321 1.1389 -2.9701
H -2.3480 1.3997 -1.8367
C 3.3231 -0.1094 1.6591
O -2.3015 -2.9223 1.4880
C -2.4718 -1.1962 -0.8501
C -0.4658 0.9878 -0.8908
C -1.9095 -0.6707 -2.1665
H -1.9049 1.0107 0.7003
H 1.2389 0.8531 -2.1849
C 2.3966 -0.3623 0.6514
C 3.8120 1.1774 1.8492
H 2.0196 -1.3675 0.5082
H 3.6636 -0.9172 2.2919
C -1.0302 0.4171 0.4124
H -0.5864 -1.6605 0.0547
H -1.0657 -1.2944 -2.4726
H -0.3239 2.0633 -0.7486
H -2.7692 -2.2400 -0.9432
H -1.2838 -1.3558 2.3969
H -2.6759 -3.2231 2.3166
C -1.4651 0.7835 -2.0322
C 0.9123 0.4040 -1.2434
H 2.1117 2.7543 -0.6225

Fc1ccc(C2=CCCC2)cc1, C11H11F

Frequencies (harmonic, cm-1): 48, 74, 134, 166, 216, 305, 326, 378, 421, 449, 484, 539, 588, 636, 644, 726, 812, 822, 828, 839, 855, 877, 909, 930, 957, 975, 980, 1006, 1033, 1059, 1068, 1114, 1156, 1178, 1217, 1244, 1265, 1271, 1301, 1318, 1324, 1334, 1343, 1369, 1444, 1489, 1493, 1513, 1552, 1633, 1657, 1676, 3017, 3020, 3057, 3078, 3081, 3115, 3190, 3195, 3196, 3216, 3217
Zero-point energy: 499 kJ/mol
Entropy at 298.15 K (vibrations below 60 cm^-1 counted as 60): 411.7 J/(mol K)
Rotational constants (GHz): 3.218, 0.449, 0.401

23
C11H11F
H -0.6599 -3.1392 -1.2422
H -1.7065 -3.3595 0.8699
H -2.9009 -2.1233 0.5226
C 1.1334 0.8317 1.4076
C -1.4478 -2.4010 -1.0933
C 1.9389 1.9449 1.5901
H 1.5456 3.4023 -1.4452
H -1.6429 -0.3187 -1.7382
H -0.8502 -1.1567 2.0263
H -2.2724 -2.6557 -1.7558
H -0.0666 -1.0112 -2.0912
C 0.4525 0.6161 0.2027
H 1.0444 0.1097 2.2068
C -0.4148 -0.5515 0.0089
H 2.4733 2.1134 2.5130
C 0.6191 1.5493 -0.8239
C 2.0642 2.8510 0.5501
F 2.8478 3.9294 0.7210
C -0.9639 -1.3178 0.9631
H 0.1106 1.4033 -1.7664
C -1.8479 -2.3904 0.3915
C -0.8752 -1.0009 -1.3599
C 1.4193 2.6749 -0.6574